**Geometry and vibrations of Cc1ccc([C@@H]2CC[C@H]2c2ccc(F)cc2)cc1, C17H17F, calculated (gas phase, Å, at the energy minimum)**

35
Cc1ccc([C@@H]2CC[C@H]2c2ccc(F)cc2)cc1
C -1.9373 3.4706 3.3425
C -1.6103 2.2843 2.4804
C -0.6908 1.3237 2.9071
C -0.4045 0.2107 2.1296
C -1.0250 0.0176 0.8925
C -0.7089 -1.1729 0.0429
C -0.8254 -2.6042 0.6222
C 0.3887 -3.0062 -0.2410
C 0.7700 -1.5118 -0.3016
C 1.3769 -0.9256 -1.5387
C 1.2578 0.4427 -1.7967
C 1.8218 1.0107 -2.9322
C 2.5108 0.1907 -3.8080
F 3.0577 0.7331 -4.9111
C 2.6526 -1.1653 -3.5891
C 2.0771 -1.7164 -2.4473
C -1.9391 0.9783 0.4662
C -2.2272 2.0942 1.2476
H -1.0365 3.9008 3.7779
H -2.4421 4.2449 2.7682
H -2.5940 3.1826 4.1643
H -0.1923 1.4514 3.8598
H 0.3148 -0.5141 2.4902
H -1.2726 -1.1167 -0.8913
H -0.5793 -2.6118 1.6836
H -1.7646 -3.1297 0.4677
H 0.0696 -3.3623 -1.2206
H 1.1113 -3.7027 0.1785
H 1.3870 -1.2671 0.5676
H 0.7156 1.0712 -1.1018
H 1.7338 2.0661 -3.1434
H 3.1964 -1.7695 -4.2999
H 2.1780 -2.7781 -2.2659
H -2.4296 0.8540 -0.4912
H -2.9403 2.8266 0.8912

Vibrational wavenumbers, cm⁻¹: 17, 24, 34, 38, 84, 101, 133, 179, 195, 252, 282, 328, 343, 369, 404, 414, 421, 448, 476, 523, 541, 570, 594, 643, 651, 704, 729, 744, 774, 822, 825, 832, 841, 849, 852, 907, 932, 945, 957, 963, 980, 984, 996, 1007, 1018, 1034, 1039, 1065, 1086, 1101, 1117, 1134, 1177, 1203, 1219, 1224, 1239, 1242, 1248, 1252, 1261, 1264, 1270, 1311, 1317, 1325, 1337, 1364, 1398, 1418, 1438, 1448, 1490, 1496, 1502, 1510, 1553, 1556, 1621, 1640, 1659, 1665, 3031, 3038, 3050, 3060, 3066, 3104, 3118, 3127, 3131, 3162, 3164, 3178, 3178, 3182, 3183, 3213, 3214
Zero-point energy: 767 kJ/mol
Entropy at 298.15 K (vibrations below 60 cm^-1 counted as 60): 530.7 J/(mol K)
Rotational constants (GHz): 0.718, 0.217, 0.178